**Computed tautomers (gas phase, 298.15 K, ±0.7 to 1.5 kJ/mol)**

tautomer A	tautomer B	ΔH (A to B) (kJ/mol)	ΔG (A to B) (kJ/mol)
CSC=CC=O	CSC=C=CO	102	102
FC=CC=S	FC=C=CS	82	77
OC(O)=CC=C=CF	O=C(O)CC=C=CF	-70	-72
hydroxyacetylene, C#CO	ketene, C=C=O	-142	-140